Calculated bonds broken and formed (isolated molecules, 298.15 K, bond dissociation enthalpies in kJ/mol, ±2 kJ/mol):

CCNc1ccccc1 + hydrogen fluoride (F) → fluoromethane (CF) + CNc1ccccc1: ΔH 67 kJ/mol
  broken: C-C in CCNc1ccccc1 340, F-H in hydrogen fluoride (F) 570
  formed: C-F in fluoromethane (CF) 461, C-H in CNc1ccccc1 382